# Calculated tautomeric equilibria (gas phase, 298.15 K, ±0.016 eV)

{"tautomer_a": "O=C(CCO)NCBr", "tautomer_b": "OCCC(O)=NCBr", "delta_h_a_to_b_ev": 0.614, "delta_g_a_to_b_ev": 0.630}
{"tautomer_a": "O=C(CCO)NCBr", "tautomer_b": "OCC=C(O)NCBr", "delta_h_a_to_b_ev": 0.867, "delta_g_a_to_b_ev": 0.887}
{"tautomer_a": "O=C(O)CC1COO1", "tautomer_b": "OC(O)=CC1COO1", "delta_h_a_to_b_ev": 0.848, "delta_g_a_to_b_ev": 0.884}
{"tautomer_a": "CCC(=O)OO[N+](=O)[O-]", "tautomer_b": "CC=C(O)OO[N+](=O)[O-]", "delta_h_a_to_b_ev": 0.975, "delta_g_a_to_b_ev": 0.977}
{"tautomer_a": "CCCC(N)=O", "tautomer_b": "CCC=C(N)O", "delta_h_a_to_b_ev": 1.049, "delta_g_a_to_b_ev": 1.064}
{"tautomer_a": "CCCC(N)=O", "tautomer_b": "CCCC(=N)O", "delta_h_a_to_b_ev": 0.506, "delta_g_a_to_b_ev": 0.537}
{"tautomer_a": "O=C(O)CN[SiH3]", "tautomer_b": "OC(O)=CN[SiH3]", "delta_h_a_to_b_ev": 0.939, "delta_g_a_to_b_ev": 0.963}
{"tautomer_a": "CC(=O)NCSCC=O", "tautomer_b": "C=C(O)NCSCC=O", "delta_h_a_to_b_ev": 1.058, "delta_g_a_to_b_ev": 1.094}
{"tautomer_a": "CC(=O)NCSCC=O", "tautomer_b": "C=C(O)NCSC=CO", "delta_h_a_to_b_ev": 1.285, "delta_g_a_to_b_ev": 1.344}
{"tautomer_a": "CC(=O)NCSCC=O", "tautomer_b": "CC(O)=NCSCC=O", "delta_h_a_to_b_ev": 0.483, "delta_g_a_to_b_ev": 0.564}
{"tautomer_a": "CC(=O)NCSCC=O", "tautomer_b": "CC(=O)NCSC=CO", "delta_h_a_to_b_ev": 0.179, "delta_g_a_to_b_ev": 0.209}
{"tautomer_a": "O=CC1C=CCCC1", "tautomer_b": "OC=C1C=CCCC1", "delta_h_a_to_b_ev": 0.121, "delta_g_a_to_b_ev": 0.123}
{"tautomer_a": "CSCC#CCC(N)=O", "tautomer_b": "CSCC#CC=C(N)O", "delta_h_a_to_b_ev": 0.702, "delta_g_a_to_b_ev": 0.710}
{"tautomer_a": "CSCC#CCC(N)=O", "tautomer_b": "CSCC#CCC(=N)O", "delta_h_a_to_b_ev": 0.533, "delta_g_a_to_b_ev": 0.545}
{"tautomer_a": "CC(N=[N+]=[N-])C(N)=O", "tautomer_b": "CC(N=[N+]=[N-])C(=N)O", "delta_h_a_to_b_ev": 0.559, "delta_g_a_to_b_ev": 0.576}
{"tautomer_a": "CC(N=[N+]=[N-])C(N)=O", "tautomer_b": "CC(N=[N+]=[N-])=C(N)O", "delta_h_a_to_b_ev": 0.914, "delta_g_a_to_b_ev": 0.892}
{"tautomer_a": "CCC(=O)C(=O)SC", "tautomer_b": "CC=C(O)C(=O)SC", "delta_h_a_to_b_ev": 0.141, "delta_g_a_to_b_ev": 0.150}
{"tautomer_a": "COC(O)(Cl)CC=O", "tautomer_b": "COC(O)(Cl)C=CO", "delta_h_a_to_b_ev": 0.414, "delta_g_a_to_b_ev": 0.407}
{"tautomer_a": "CS(=O)(=O)NC[N+](=O)[O-]", "tautomer_b": "CS(=O)(=O)NC=[N+]([O-])O", "delta_h_a_to_b_ev": 0.511, "delta_g_a_to_b_ev": 0.491}